Tautomeric equilibria (calculated, gas phase, 298.15 K, from a machine-learned potential, ±0.8 kcal/mol):

| tautomer A | tautomer B | ΔH (A to B) (kcal/mol) | ΔG (A to B) (kcal/mol) | B at equilibrium (%) |
| --- | --- | --- | --- | --- |
| C=CC(CC(=O)O)NC=Cc1ccc(OC)cc1 | C=CC(C=C(O)O)N=CCc1ccc(OC)cc1 | 19.0 | 19.0 | <1 |
| C=CC(CC(=O)O)NC=Cc1ccc(OC)cc1 | C=CC(C=C(O)O)NC=Cc1ccc(OC)cc1 | 21.9 | 22.0 | <1 |
| C=CC(CC(=O)O)NC=Cc1ccc(OC)cc1 | C=CC(CC(=O)O)N=CCc1ccc(OC)cc1 | -2.1 | -2.4 | 98 |